Bond dissociation enthalpy by substituent, calculated (gas phase, 298.15 K, ±0.5 kcal/mol):

substituent       molecule                product                    bond dissociation enthalpy (kcal/mol)
trifluoromethoxy  O=C(O)N(O)OC(F)(F)F     O=[C]O + O[N]OC(F)(F)F     63.5
4-methoxyphenyl   COc1ccc(N(O)C(=O)O)cc1  COc1ccc([N]O)cc1 + O=[C]O  65.9
mercapto          O=C(O)N(O)S             O=[C]O + O[N]S             69.2
vinyl             C=CN(O)C(=O)O           C=C[N]O + O=[C]O           70.5
methylsulfinyl    CS(=O)N(O)C(=O)O        CS(=O)[N]O + O=[C]O        71.6
H                 O=C(O)NO                O=[C]O + [NH]O             79.8
dihydroxyboryl    O=C(O)N(O)B(O)O         O=[C]O + O[N]B(O)O         92.5

substituent      molecule               product                        bond dissociation enthalpy (kcal/mol)
vinyl            C=Cc1nc(CC)c[nH]1      C=Cc1nc(CC)[c][nH]1 + [H]      120.0
methyl           CCc1c[nH]c(C)n1        CCc1[c][nH]c(C)n1 + [H]        120.0
ethyl            CCc1c[nH]c(CC)n1       CCc1[c][nH]c(CC)n1 + [H]       120.0
isopropyl        CCc1c[nH]c(C(C)C)n1    CCc1[c][nH]c(C(C)C)n1 + [H]    120.1
ethynyl          C#Cc1nc(CC)c[nH]1      C#Cc1nc(CC)[c][nH]1 + [H]      120.2
acetyl           CCc1c[nH]c(C(C)=O)n1   CCc1[c][nH]c(C(C)=O)n1 + [H]   120.2
H                CCc1c[nH]cn1           CCc1[c][nH]cn1 + [H]           120.3
methoxycarbonyl  CCc1c[nH]c(C(=O)OC)n1  CCc1[c][nH]c(C(=O)OC)n1 + [H]  120.3

substituent      molecule                 product                          bond dissociation enthalpy (kcal/mol)
methyl           C=CNC(C)C=C              C=[C]C(C)NC=C + [H]              107.7
cyclopropyl      C=CNC(C=C)C1CC1          C=[C]C(NC=C)C1CC1 + [H]          107.7
4-cyanophenyl    C=CNC(C=C)c1ccc(C#N)cc1  C=[C]C(NC=C)c1ccc(C#N)cc1 + [H]  108.0
acetyl           C=CNC(C=C)C(C)=O         C=[C]C(NC=C)C(C)=O + [H]         108.8
4-aminophenyl    C=CNC(C=C)c1ccc(N)cc1    C=[C]C(NC=C)c1ccc(N)cc1 + [H]    109.4
cyanomethyl      C=CNC(C=C)CC#N           C=[C]C(CC#N)NC=C + [H]           109.5
methoxycarbonyl  C=CNC(C=C)C(=O)OC        C=[C]C(NC=C)C(=O)OC + [H]        110.3
acetoxy          C=CNC(C=C)OC(C)=O        C=[C]C(NC=C)OC(C)=O + [H]        110.7